Reaction energies, computed (isolated molecules, 298.15 K, machine-learned potential, ±2 kJ/mol)

| reaction | ΔH (kJ/mol) |
| --- | --- |
| C=CCCC(N)C=C + ClCl = C=CCCC(N)(Cl)C=C + Cl | -149.9 |
| C=CCCC(S)C=C + C = C=CC + C=CCCCS | 19.0 |
| C=CC(C#CC)N=C=O + O = CC#CC(N=C=O)C(C)O | -67.0 |
| C=CC(C)N=C=O + C = C=CCN=C=O + CC | 28.4 |
| C=CC(C=O)N=C=O + Cl = O=C=NC(C=O)CCCl | -69.3 |
| C=CC(CC#N)N=C=O + Cl = CC(Cl)C(CC#N)N=C=O | -74.5 |